Conformers, calculated (isolated molecules, atoms numbered as in the SMILES, hydrogens last, from a machine-learned potential, ±0.1 kcal/mol)

O=C1O[C@@H](S)C[C@@H]1Cc1ccccc1

| conformer | shape | energy above the lowest (kcal/mol) |
| --- | --- | --- |
| 1 | O3-C4-S5-H16 -58°; C6-C7-C8-C9 -49°; C7-C8-C9-C10 97° | 0.00 |
| 2 | O3-C4-S5-H16 -73°; C6-C7-C8-C9 -52°; C7-C8-C9-C10 97° | 0.24 |
| 3 | O3-C4-S5-H16 -57°; C6-C7-C8-C9 64°; C7-C8-C9-C10 74° | 0.48 |
| 4 | O3-C4-S5-H16 72°; C6-C7-C8-C9 -52°; C7-C8-C9-C10 -80° | 0.73 |
| 5 | O3-C4-S5-H16 76°; C6-C7-C8-C9 -51°; C7-C8-C9-C10 96° | 1.29 |

O=C1O[C@@H](S)C[C@H]1Cc1ccccc1

| conformer | shape | energy above the lowest (kcal/mol) |
| --- | --- | --- |
| 1 | O3-C4-S5-H16 75°; C6-C7-C8-C9 53°; C7-C8-C9-C10 -99° | 0.00 |
| 2 | O3-C4-S5-H16 -73°; C6-C7-C8-C9 50°; C7-C8-C9-C10 -96° | 0.40 |
| 3 | O3-C4-S5-H16 74°; C6-C7-C8-C9 49°; C7-C8-C9-C10 82° | 0.49 |
| 4 | O3-C4-S5-H16 -60°; C6-C7-C8-C9 -65°; C7-C8-C9-C10 106° | 0.64 |
| 5 | O3-C4-S5-H16 -72°; C6-C7-C8-C9 -65°; C7-C8-C9-C10 102° | 0.70 |

CC(=O)Oc1cc(C(C)C)oc1CN

| conformer | shape | energy above the lowest (kcal/mol) |
| --- | --- | --- |
| 1 | C1-C2-O4-C5 177°; C2-O4-C5-C6 -119°; C6-C7-C8-C9 119°; O11-C12-C13-N14 75°; C12-C13-N14-H28 55° | 0.00 |
| 2 | C1-C2-O4-C5 177°; C2-O4-C5-C6 -121°; C6-C7-C8-C9 -115°; O11-C12-C13-N14 75°; C12-C13-N14-H28 -60° | 0.33 |
| 3 | C1-C2-O4-C5 180°; C2-O4-C5-C6 51°; C6-C7-C8-C9 4°; O11-C12-C13-N14 -68°; C12-C13-N14-H28 -56° | 1.37 |
| 4 | C1-C2-O4-C5 179°; C2-O4-C5-C6 48°; C6-C7-C8-C9 120°; O11-C12-C13-N14 -67°; C12-C13-N14-H28 -56° | 1.73 |
| 5 | C1-C2-O4-C5 -176°; C2-O4-C5-C6 117°; C6-C7-C8-C9 117°; O11-C12-C13-N14 59°; C12-C13-N14-H28 -59° | 2.10 |

CN(C)[C@@H]1CC[C@@H]1c1ccc(F)cc1

| conformer | shape | energy above the lowest (kcal/mol) |
| --- | --- | --- |
| 1 | C1-N2-C4-C5 174°; C6-C7-C8-C9 -49° | 0.00 |
| 2 | C1-N2-C4-C5 -65°; C6-C7-C8-C9 118° | 0.05 |
| 3 | C1-N2-C4-C5 -60°; C6-C7-C8-C9 140° | 0.89 |